Calculated enthalpies of isomers (isolated molecules, 298.15 K):

C18H30N2O2S (±0.3 kcal/mol):

isomer	enthalpy above the lowest of these (kcal/mol)
C#C[C@H]1OCC[C@H]1CN1[C@H](OC)SC[C@@H]2CCCC[C@@]21N(C)C	0.0
C#C[C@H]1OCC[C@H]1CN1[C@@H](OC)SC[C@H]2CCCC[C@]21N(C)C	2.5
C#C[C@H]1OCC[C@H]1CN1[C@@H](OC)SC[C@H]2CCCC[C@@]21N(C)C	4.3
C#C[C@H]1OCC[C@H]1CN1[C@H](OC)SC[C@@H]2CCCC[C@]21N(C)C	8.5

C12H9N5O2S2 (±0.9 kcal/mol):

isomer	enthalpy above the lowest of these (kcal/mol)
O=C(Oc1ncc(SC2CC2)c2nnsc12)c1cn[nH]c1	77.6
CC(=O)Nc1ccc2sc(NC(=O)c3ncsn3)nc2c1	0.0
CC(=O)Nc1c(C(=O)Nc2nccs2)ccc2nnsc12	19.7
Nc1cc(OCc2ccsn2)cnc1C(=O)c1nncs1	58.7

C6H6N2O2 (±0.2 kcal/mol):

isomer	enthalpy above the lowest of these (kcal/mol)
C#CC/C=C/C=N/[N+](=O)[O-]	0.0
C#CC/C=C\C=N\[N+](=O)[O-]	2.9
C#CC/C=C/C=N\[N+](=O)[O-]	1.1
C#CC/C=C\C=N/[N+](=O)[O-]	4.4

C13H24F2N2O2S (±0.3 kcal/mol):

isomer	enthalpy above the lowest of these (kcal/mol)
CO[C@H]1CCO[C@@H]1CCC[C@H]1CCN(C(F)F)[C@@H](N)S1	0.0
CO[C@H]1CCO[C@H]1CCC[C@H]1CCN(C(F)F)[C@@H](N)S1	2.6
CO[C@H]1CCO[C@H]1CCC[C@@H]1CCN(C(F)F)[C@H](N)S1	2.8
CO[C@H]1CCO[C@@H]1CCC[C@H]1CCN(C(F)F)[C@H](N)S1	3.8

C10H11F3O2Si (±0.7 kcal/mol):

isomer	enthalpy above the lowest of these (kcal/mol)
O=C(C[SiH3])OCc1ccc(C(F)(F)F)cc1	40.5
CC(=O)O[SiH2]Cc1ccc(C(F)(F)F)cc1	0.0
O=C(C[SiH3])[C@H](O)c1ccc(C(F)(F)F)cc1	47.5

C14H22N8OS (±1 kcal/mol):

isomer	enthalpy above the lowest of these (kcal/mol)
CCOc1ncc(NC/C(=N/[C@H]2CCCNCC2)n2ncnn2)s1	0.0
NCc1nncc2nnn(CS[C@H]3C[C@H](NN)C[C@H]4OCC[C@H]43)c12	10.0

C11H7F3 (±0.6 kcal/mol):

isomer	enthalpy above the lowest of these (kcal/mol)
C#C/C=C/c1ccc(C(F)(F)F)cc1	56.7
C#Cc1cccc(/C=C/C(F)(F)F)c1	56.5
FC(F)(F)c1cccc2ccccc12 (1-trifluoromethylnaphthalene)	1.6
FC(F)(F)c1ccc2ccccc2c1	0.0
Fc1cccc2cc(C(F)F)ccc12	12.5

C5H10ClNO2S (±0.5 kcal/mol):

isomer	enthalpy above the lowest of these (kcal/mol)
C[S@](=O)CN(C=O)CCCl	19.5
NS(=O)(=O)[C@H]1CCC[C@@H]1Cl	0.0